Isomers, calculated (gas phase, 298.15 K):

**C11H13NO (±0.2 kcal/mol)**

isomer	ΔH relative to the lowest isomer listed (kcal/mol)
c1cc([C@H]2CC[C@@H]2[C@H]2CO2)ccn1	0.0
c1cc([C@H]2CC[C@@H]2[C@@H]2CO2)ccn1	0.2
c1cc([C@H]2CC[C@H]2[C@H]2CO2)ccn1	1.3
c1cc([C@H]2CC[C@H]2[C@@H]2CO2)ccn1	2.2

**C8H14F3N (±0.5 kcal/mol)**

isomer	ΔH relative to the lowest isomer listed (kcal/mol)
NC[C@@H]1CC[C@@H](C(F)(F)F)CC1	0.0
NC[C@H]1CCC[C@@H](C(F)(F)F)C1	0.0
CN(C)[C@H]1CC[C@H](C(F)(F)F)C1	15.2
CN(C)[C@H]1CCC[C@@H]1C(F)(F)F	16.3

**C5H6N2O (±0.4 kcal/mol)**

isomer	ΔH relative to the lowest isomer listed (kcal/mol)
N#C[C@H]1C[C@@H]1C(N)=O	0.0
C=C[C@H](C#N)OC=N	26.7
c1cc([C@H]2CO2)n[nH]1	32.2

**C12H9Br (±0.6 kcal/mol)**

isomer	ΔH relative to the lowest isomer listed (kcal/mol)
Brc1cccc(-c2ccccc2)c1	0.0
Brc1ccc(-c2ccccc2)cc1	0.1
Brc1ccccc1-c1ccccc1	2.4
C=Cc1ccc2cccc(Br)c2c1	7.7
C=Cc1cccc2ccc(Br)cc12	9.5

**C13H17NO3S (±0.3 kcal/mol)**

isomer	ΔH relative to the lowest isomer listed (kcal/mol)
C=C[C@H](N/C=C\S(C)(=O)=O)c1ccc(OC)cc1	0.0
C=C[C@H](N/C=C/S(C)(=O)=O)c1ccc(OC)cc1	0.8

**C6H6F2O (±0.19 kcal/mol)**

isomer	ΔH relative to the lowest isomer listed (kcal/mol)
C#CCO/C=C/C(F)F	0.0
C#CCO/C=C\C(F)F	1.8

**C9H8F3NO (±0.6 kcal/mol)**

isomer	ΔH relative to the lowest isomer listed (kcal/mol)
O=C(CC(F)(F)F)Nc1ccccc1	0.0
N=C(O)Cc1ccc(C(F)(F)F)cc1	6.4
O=C[C@H](CC(F)(F)F)c1ccncc1	19.4
Cc1nc2c(cc1OC(F)(F)F)CC2	37.6

**C19H27NO2S (±1 kcal/mol)**

isomer	ΔH relative to the lowest isomer listed (kcal/mol)
CC(C)c1ccc(OC(=O)[C@]23CCCC[C@H]2S[C@H](C)CC3)nc1	0.0
O=S(=O)(c1ccccc1)[C@H]1[C@H]2CCC[C@H]2C[C@H]2NCCCC[C@@H]12	29.4
CCOC[C@H](C)[C@H]1CC[C@@H](/C=N/[C@@H]2CSc3cccc(C)c32)O1	41.6